**Bonds broken and formed, calculated (gas phase, 298.15 K, bond dissociation enthalpies in kcal/mol, machine-learned potential, ±0.6 kcal/mol)**

CC(=O)Oc1ccc(CN)cn1 + O (water) -> NO (hydroxylamine) + CC(=O)Oc1ccc(C)cn1; broken N-C in CC(=O)Oc1ccc(CN)cn1 73.9, O-H in O (water) 118.6; formed N-O in NO (hydroxylamine) 63.6, C-H in CC(=O)Oc1ccc(C)cn1 90.2; ΔH 192.5 - 153.8 = 38.7 kcal/mol

CC(=O)Oc1ccc(CN)nc1 + ClCl (chlorine) -> NCc1ccc(OC(=O)CCl)cn1 + Cl (hydrogen chloride); broken C-H in CC(=O)Oc1ccc(CN)nc1 98.5, Cl-Cl in ClCl (chlorine) 57.8; formed C-Cl in NCc1ccc(OC(=O)CCl)cn1 75.7, H-Cl in Cl (hydrogen chloride) 103.0; ΔH 156.3 - 178.7 = -22.4 kcal/mol

CC(=O)Oc1ccc(Cc2ccccc2)nc1 + CCl (chloromethane) -> Cc1ccccc1 (toluene) + CC(=O)Oc1ccc(CCl)nc1; broken C-C in CC(=O)Oc1ccc(Cc2ccccc2)nc1 91.7, C-Cl in CCl (chloromethane) 83.6; formed C-C in Cc1ccccc1 (toluene) 103.0, C-Cl in CC(=O)Oc1ccc(CCl)nc1 72.1; ΔH 175.3 - 175.1 = 0.2 kcal/mol